Calculated positions (nm), relaxed positions (nm), forces (kJ/mol/nm, ±9) and work on the way back, half of force times distance (kJ/mol), distorted molecules. Atoms in the order of the SMILES, hydrogens last

# C=C[C@@H](N/C=C\Cl)[S@@](C)=O

atom x y z x0 y0 z0 Fx Fy Fz work
C1 0.0982 0.1955 -0.1222 0.0973 0.2079 -0.1213 -2503 5584 1161 36.3
C2 -0.0308 0.1695 -0.0794 -0.0225 0.1771 -0.0718 3221 3446 814 29.6
C3 -0.0726 0.0361 -0.0524 -0.0747 0.0383 -0.0574 -2895 -1524 -1224 4.4
N4 0.0246 -0.0630 -0.0733 0.0230 -0.0633 -0.0808 -1770 -149 -1231 6.1
C5 -0.0133 -0.1922 -0.0897 -0.0163 -0.1956 -0.0870 -1362 -811 -52 3.4
C6 0.0615 -0.2978 -0.0583 0.0606 -0.3002 -0.0554 186 -909 -133 0.8
Cl7 0.2233 -0.2760 0.0055 0.2203 -0.2773 0.0068 -482 -129 -159 0.7
S8 -0.1600 0.0212 0.1157 -0.1563 0.0197 0.1100 456 -780 -1776 6.5
C9 -0.0142 0.0466 0.2050 -0.0096 0.0461 0.2102 2566 573 1245 9.0
O10 -0.2412 0.1417 0.1209 -0.2430 0.1389 0.1270 -1011 1154 450 0.7
H11 0.1691 0.1338 -0.1611 0.1650 0.1323 -0.1587 1462 -1971 -789 -2.5
H12 0.1349 0.3168 -0.1256 0.1291 0.3109 -0.1279 -1179 -3455 38 13.6
H13 -0.0879 0.2585 -0.0352 -0.0900 0.2541 -0.0366 508 -1622 -880 3.7
H14 -0.1600 0.0204 -0.1250 -0.1600 0.0231 -0.1241 806 -316 982 0.0
H15 0.1122 -0.0502 -0.0362 0.1117 -0.0484 -0.0350 2126 486 965 0.5
H16 -0.1177 -0.2107 -0.1265 -0.1160 -0.2135 -0.1245 1156 279 311 0.9
H17 0.0274 -0.4006 -0.0752 0.0297 -0.4024 -0.0674 427 606 159 0.6
H18 0.0580 -0.0419 0.1878 0.0604 -0.0360 0.1949 -1171 1251 385 3.7
H19 -0.0487 0.0482 0.3111 -0.0439 0.0458 0.3133 616 4 -643 0.8
H20 0.0413 0.1465 0.1793 0.0352 0.1422 0.1853 -1155 -1717 375 8.3

Sum of the work: 126.8 kJ/mol. Energy above the relaxed shape: 135.0 kJ/mol

# C[S@@](=O)[C@H]1NC(=O)[C@H]1c1ccncc1

atom x y z x0 y0 z0 Fx Fy Fz work
C1 -0.0689 0.1718 0.1143 -0.0689 0.1718 0.1143 22 1115 141 0.0
S2 0.0766 0.1079 0.1973 0.0766 0.1079 0.1973 -1058 237 -387 0.0
O3 0.0513 0.1258 0.3427 0.0513 0.1258 0.3427 94 -269 -492 0.0
C4 0.0250 -0.0590 0.1592 0.0499 -0.0720 0.1761 9888 -858 5940 178.9
N5 -0.0812 -0.1158 0.2185 -0.0812 -0.1158 0.2185 -3446 -599 -37 0.0
C6 -0.1212 -0.1608 0.0953 -0.1212 -0.1608 0.0953 -1946 -1582 -927 0.0
O7 -0.2252 -0.2030 0.0531 -0.2252 -0.2030 0.0531 -23 -122 18 0.0
C8 0.0200 -0.1358 0.0371 0.0200 -0.1358 0.0371 -1493 126 -2454 0.0
C9 0.0355 -0.0576 -0.0895 0.0355 -0.0576 -0.0895 -279 -203 -526 0.0
C10 0.1553 0.0070 -0.1194 0.1553 0.0070 -0.1194 10 -54 112 0.0
C11 0.1651 0.0790 -0.2377 0.1651 0.0790 -0.2377 8 38 -37 0.0
N12 0.0660 0.0900 -0.3265 0.0660 0.0900 -0.3265 -5 -14 4 0.0
C13 -0.0478 0.0265 -0.2975 -0.0478 0.0265 -0.2975 -23 39 -19 0.0
C14 -0.0682 -0.0478 -0.1818 -0.0682 -0.0478 -0.1818 54 18 -22 0.0
H15 -0.1576 0.1204 0.1506 -0.1576 0.1204 0.1506 13 15 34 0.0
H16 -0.0725 0.2766 0.1429 -0.0725 0.2766 0.1429 -244 87 -134 0.0
H17 -0.0585 0.1628 0.0063 -0.0585 0.1628 0.0063 37 -19 24 0.0
H18 0.1326 -0.1154 0.2323 0.1326 -0.1154 0.2323 -1922 1568 -1670 0.0
H19 -0.1299 -0.1004 0.3054 -0.1299 -0.1004 0.3054 77 244 -100 0.0
H20 0.0724 -0.2311 0.0287 0.0724 -0.2311 0.0287 243 259 550 0.0
H21 0.2396 0.0025 -0.0518 0.2396 0.0025 -0.0518 1 -15 -7 0.0
H22 0.2571 0.1304 -0.2626 0.2571 0.1304 -0.2626 -17 -10 13 0.0
H23 -0.1273 0.0360 -0.3703 -0.1273 0.0360 -0.3703 -3 1 -14 0.0
H24 -0.1629 -0.0967 -0.1635 -0.1629 -0.0967 -0.1635 10 -3 -10 0.0

Sum of the work: 178.9 kJ/mol. Energy above the relaxed shape: 215.2 kJ/mol